Proton affinities (calculated, isolated molecules, 298.15 K, ±2 kJ/mol)

**CP(C)C(=O)C=CC(O)[SiH3]**

ion formed	atom	proton affinity (kJ/mol)
C[PH+](C)C(=O)C=CC(O)[SiH3]	P	934
CP(C)C(=[OH+])C=CC(O)[SiH3]	O	889

**CC(C)(O)CC1CC1**

ion formed	atom	proton affinity (kJ/mol)
CC(C)([OH2+])CC1CC1	O	841

**COC1CCN(Cl)CC1**

ion formed	atom	proton affinity (kJ/mol)
COC1CC[NH+](Cl)CC1	N	904
C[OH+]C1CCN(Cl)CC1	O	821